# Calculated electron affinities of radicals (isolated molecules, 298.15 K, ±2 kJ/mol)

radical,anion,electron affinity (kJ/mol)
N#C[C]1CCN(CN)C1,N#C[C-]1CCN(CN)C1,132
N#CC1CCN(C[NH])C1,N#CC1CCN(C[NH-])C1,136
CC(C)C1=C[N]C=C1,CC(C)c1cc[n-]c1,205
N#CCC=N[CH]C(N)=O,N#CCC=N[CH-]C(N)=O,215
[CH2]S(=O)C1=CCCS1(=O)=O,[CH2-]S(=O)C1=CCCS1(=O)=O,217
CS(=O)C1=CC[CH]S1(=O)=O,CS(=O)C1=CC[CH-]S1(=O)=O,224
[NH]c1cccc(S(=O)(=O)NCC(F)(F)F)c1,[NH-]c1cccc(S(=O)(=O)NCC(F)(F)F)c1,244
N#C[CH]C=NCC(N)=O,N#C[CH-]C=NCC(N)=O,276
CSc1cnc([S])nc1,CSc1cnc([S-])nc1,284
N#CCC=NCC([NH])=O,N#CCC=NCC([NH-])=O,329
Nc1cccc(S(=O)(=O)[N]CC(F)(F)F)c1,Nc1cccc(S(=O)(=O)[N-]CC(F)(F)F)c1,339